**Conformers (computed, gas phase, atoms numbered as in the SMILES, hydrogens last, machine-learned potential, ±0.004 eV)**

CC(=O)N[C@H]1CC[C@@H](c2ccc(F)cc2)C1

| conformer | shape | energy above the lowest (eV) |
| --- | --- | --- |
| 1 | C1-C2-N4-C5 180°; C2-N4-C5-C6 159°; C7-C8-C9-C10 -123° | 0.000 |
| 2 | C1-C2-N4-C5 180°; C2-N4-C5-C6 161°; C7-C8-C9-C10 -124° | 0.002 |
| 3 | C1-C2-N4-C5 -179°; C2-N4-C5-C6 -61°; C7-C8-C9-C10 -101° | 0.007 |
| 4 | C1-C2-N4-C5 -177°; C2-N4-C5-C6 82°; C7-C8-C9-C10 51° | 0.008 |
| 5 | C1-C2-N4-C5 178°; C2-N4-C5-C6 75°; C7-C8-C9-C10 -120° | 0.013 |

C=C/C=C\C(=O)c1ccc(C#N)cc1

| conformer | shape | energy above the lowest (eV) |
| --- | --- | --- |
| 1 | C1-C2-C3-C4 -180°; C3-C4-C5-O6 19°; C4-C5-C7-C8 -161° | 0.000 |
| 2 | C1-C2-C3-C4 -179°; C3-C4-C5-O6 -133°; C4-C5-C7-C8 -161° | 0.069 |
| 3 | C1-C2-C3-C4 39°; C3-C4-C5-O6 -127°; C4-C5-C7-C8 18° | 0.185 |
| 4 | C1-C2-C3-C4 44°; C3-C4-C5-O6 54°; C4-C5-C7-C8 15° | 0.258 |
| 5 | C1-C2-C3-C4 -46°; C3-C4-C5-O6 -49°; C4-C5-C7-C8 -14° | 0.258 |

COC(=O)c1ccncc1C(C)C

| conformer | shape | energy above the lowest (eV) |
| --- | --- | --- |
| 1 | C1-O2-C3-O4 1°; O2-C3-C5-C6 28°; C9-C10-C11-C12 85° | 0.000 |
| 2 | C1-O2-C3-O4 -1°; O2-C3-C5-C6 -24°; C9-C10-C11-C12 105° | 0.017 |
| 3 | C1-O2-C3-O4 0°; O2-C3-C5-C6 -4°; C9-C10-C11-C12 -24° | 0.017 |
| 4 | C1-O2-C3-O4 -1°; O2-C3-C5-C6 141°; C9-C10-C11-C12 45° | 0.041 |
| 5 | C1-O2-C3-O4 1°; O2-C3-C5-C6 44°; C9-C10-C11-C12 -130° | 0.073 |

N=C(CB(O)O)OCOC(F)(F)F

| conformer | shape | energy above the lowest (eV) |
| --- | --- | --- |
| 1 | N1-C2-C3-B4 -122°; C2-C3-B4-O5 -37°; C3-B4-O5-H17 1°; C3-B4-O6-H18 177°; N1-C2-O7-C8 -6° | 0.000 |
| 2 | N1-C2-C3-B4 -109°; C2-C3-B4-O5 33°; C3-B4-O5-H17 179°; C3-B4-O6-H18 4°; N1-C2-O7-C8 -1° | 0.121 |
| 3 | N1-C2-C3-B4 6°; C2-C3-B4-O5 177°; C3-B4-O5-H17 0°; C3-B4-O6-H18 0°; N1-C2-O7-C8 -4°; hydrogen bond O6-H···N1 1.89 Å | 0.155 |
| 4 | N1-C2-C3-B4 -5°; C2-C3-B4-O5 -176°; C3-B4-O5-H17 1°; C3-B4-O6-H18 -2°; N1-C2-O7-C8 173°; hydrogen bond O6-H···N1 1.85 Å | 0.166 |

c1ccc(/N=N/[C@]23CSO[C@H]2CCS3)cc1

| conformer | shape | energy above the lowest (eV) |
| --- | --- | --- |
| 1 | C3-C4-N5-N6 9°; N5-N6-C7-C8 -25° | 0.000 |
| 2 | C3-C4-N5-N6 177°; N5-N6-C7-C8 -105° | 0.032 |
| 3 | C3-C4-N5-N6 165°; N5-N6-C7-C8 135° | 0.046 |
| 4 | C3-C4-N5-N6 15°; N5-N6-C7-C8 -13° | 0.053 |

O=C1O[C@H](c2ccccc2)C[C@H]1Br

| conformer | shape | energy above the lowest (eV) |
| --- | --- | --- |
| 1 | O3-C4-C5-C6 148° | 0.000 |
| 2 | O3-C4-C5-C6 179° | 0.061 |